Bond lengths and angles of C#CCC[C@H](N=O)c1cccs1 (calculated, isolated molecules, atoms numbered as in the SMILES, hydrogens last):

bond: length (Å)
- C1#C2: 1.206
- C2-C3: 1.463
- C3-C4: 1.531
- C4-C5: 1.518
- C5-N6: 1.514
- N6=O7: 1.204
- C5-C8: 1.494
- C8:C9: 1.367
- C9:C10: 1.421
- C10:C11: 1.365
- C11:S12: 1.711
- S12:C8: 1.723

angle: value (degrees)
- C1-C2-C3: 177.8
- C2-C3-C4: 112.2
- C3-C4-C5: 111.5
- C4-C5-N6: 113.9
- C4-C5-C8: 114.3
- N6-C5-C8: 106.8
- C5-N6-O7: 113.9
- C5-C8-C9: 127.8
- C5-C8-S12: 121.3
- C9-C8-S12: 110.9
- C8-C9-C10: 112.9
- C9-C10-C11: 112.3
- C10-C11-S12: 111.8
- C11-S12-C8: 92.1